Proton affinities, computed (isolated molecules, 298.15 K, machine-learned potential, ±0.02 eV)

CC(=O)c1cc(F)nc(C(C)C)c1:

ion formed: atom, proton affinity (eV)
- CC(=O)c1cc(F)[nH+]c(C(C)C)c1: N, 9.323
- CC(=[OH+])c1cc(F)nc(C(C)C)c1: O, 8.424

CC(C)(C)c1cc(Br)cc(S)n1:

- CC(C)(C)c1cc(Br)cc(S)[nH+]1: N, 9.686
- CC(C)(C)c1cc(Br)cc([SH2+])n1: S, 8.106